Electron affinities of radicals (calculated, isolated molecules, 298.15 K, ±0.02 eV):

radical,anion,electron affinity (eV)
[NH]C(=O)c1cncc(Cl)c1,[NH-]C(=O)c1cncc(Cl)c1,3.479